Conformers (calculated, gas phase, atoms numbered as in the SMILES, hydrogens last, from a machine-learned potential, ±0.1 kcal/mol)

C[C@H]([P@@](C)CN(C)C)[C@](Cl)(CCl)N1CCCCC1:

conformer	shape	ΔE (kcal/mol)
1	C1-C2-P3-C4 -49°; C2-P3-C5-N6 60°; P3-C5-N6-C7 -170°; C1-C2-C9-Cl10 -47°; C2-C9-C11-Cl12 46°; C9 on N13 equatorial	0.00
2	C1-C2-P3-C4 -169°; C2-P3-C5-N6 164°; P3-C5-N6-C7 -77°; C1-C2-C9-Cl10 -163°; C2-C9-C11-Cl12 -75°; C9 on N13 equatorial	1.49
3	C1-C2-P3-C4 70°; C2-P3-C5-N6 98°; P3-C5-N6-C7 -165°; C1-C2-C9-Cl10 -158°; C2-C9-C11-Cl12 -70°	2.05
4	C1-C2-P3-C4 74°; C2-P3-C5-N6 98°; P3-C5-N6-C7 73°; C1-C2-C9-Cl10 -158°; C2-C9-C11-Cl12 -70°	2.77
5	C1-C2-P3-C4 -6°; C2-P3-C5-N6 161°; P3-C5-N6-C7 60°; C1-C2-C9-Cl10 -70°; C2-C9-C11-Cl12 48°; C9 on N13 equatorial	4.55

C[C@H]([P@@](C)CN(C)C)[C@@](Cl)(CCl)N1CCCCC1:

conformer	shape	ΔE (kcal/mol)
1	C1-C2-P3-C4 -14°; C2-P3-C5-N6 -55°; P3-C5-N6-C7 127°; C1-C2-C9-Cl10 -68°; C2-C9-C11-Cl12 72°; C9 on N13 equatorial	0.00
2	C1-C2-P3-C4 -16°; C2-P3-C5-N6 -177°; P3-C5-N6-C7 -72°; C1-C2-C9-Cl10 -67°; C2-C9-C11-Cl12 71°	1.51
3	C1-C2-P3-C4 -60°; C2-P3-C5-N6 176°; P3-C5-N6-C7 163°; C1-C2-C9-Cl10 -67°; C2-C9-C11-Cl12 -151°; C9 on N13 equatorial	2.49
4	C1-C2-P3-C4 84°; C2-P3-C5-N6 -173°; P3-C5-N6-C7 -79°; C1-C2-C9-Cl10 -171°; C2-C9-C11-Cl12 88°; C9 on N13 equatorial	3.61

COC(=O)CC(CO)(OC)OC:

conformer	shape	ΔE (kcal/mol)
1	C1-O2-C3-O4 2°; O2-C3-C5-C6 119°; C3-C5-C6-C7 74°; C5-C6-C7-O8 62°; C6-C7-O8-H20 56°	0.00
2	C1-O2-C3-O4 7°; O2-C3-C5-C6 98°; C3-C5-C6-C7 -46°; C5-C6-C7-O8 70°; C6-C7-O8-H20 33°; hydrogen bond O8-H···O11 2.21 Å	0.43
3	C1-O2-C3-O4 3°; O2-C3-C5-C6 97°; C3-C5-C6-C7 -146°; C5-C6-C7-O8 64°; C6-C7-O8-H20 38°; hydrogen bond O8-H···O9 2.27 Å	0.50
4	C1-O2-C3-O4 0°; O2-C3-C5-C6 -149°; C3-C5-C6-C7 61°; C5-C6-C7-O8 60°; C6-C7-O8-H20 45°	0.60
5	C1-O2-C3-O4 -2°; O2-C3-C5-C6 -64°; C3-C5-C6-C7 73°; C5-C6-C7-O8 162°; C6-C7-O8-H20 -45°; hydrogen bond O8-H···O9 2.09 Å	1.17